**Isomers, computed (isolated molecules, 298.15 K)**

C12H10O3 (±3 kJ/mol):

| isomer | enthalpy above the lowest of these (kJ/mol) |
| --- | --- |
| CC(=O)Oc1ccc2cccc(O)c2c1 | 0.0 |
| C=Cc1ccc2cc(OC(C)=O)oc2c1 | 108.4 |
| C#C[C@@H]1COC(=O)[C@H]1Oc1ccccc1 | 257.6 |
| c1ccc(O[C@@H]2O[C@H]2c2ccco2)cc1 | 259.2 |

C8H13F (±0.8 kJ/mol):

| isomer | enthalpy above the lowest of these (kJ/mol) |
| --- | --- |
| CC[C@@H]1C[C@@H]1/C=C/CF | 0.0 |
| CC[C@@H]1C[C@H]1/C=C/CF | 1.3 |
| CC[C@@H]1C[C@H]1/C=C\CF | 2.3 |
| CC[C@@H]1C[C@@H]1/C=C\CF | 7.2 |

C8H16NOP (±0.9 kJ/mol):

| isomer | enthalpy above the lowest of these (kJ/mol) |
| --- | --- |
| CN(/C=C/[C@@H]1CO1)CP(C)C | 0.0 |
| CN(/C=C\[C@@H]1CO1)CP(C)C | 17.8 |

C13H20N2O3 (±1.2 kJ/mol):

| isomer | enthalpy above the lowest of these (kJ/mol) |
| --- | --- |
| CO[C@@H]1CCN[C@@]1(Cc1cc(C)cc(O)c1)NO | 0.0 |
| CO[C@@H]1CCN[C@]1(Cc1cc(C)cc(O)c1)NO | 6.3 |

C7H9F3O (±0.9 kJ/mol):

| isomer | enthalpy above the lowest of these (kJ/mol) |
| --- | --- |
| C=CC/C=C/[C@@H](O)C(F)(F)F | 0.0 |
| C=CC/C=C\[C@@H](O)C(F)(F)F | 5.0 |

C4H8O4S (±0.8 kJ/mol):

| isomer | enthalpy above the lowest of these (kJ/mol) |
| --- | --- |
| C[S@@](=O)[C@H](CO)C(=O)O | 0.0 |
| C[S@@](=O)[C@@H](CO)C(=O)O | 14.2 |

C10H13BN2O3 (±3 kJ/mol):

| isomer | enthalpy above the lowest of these (kJ/mol) |
| --- | --- |
| CCOc1cc(B(O)O)c2[nH]c(C)nc2c1 | 0.0 |
| Nc1cccc(C(=O)NC2CC2)c1B(O)O | 54.5 |

C7H11NOSi (±0.8 kJ/mol):

| isomer | enthalpy above the lowest of these (kJ/mol) |
| --- | --- |
| NC(=O)[C@H]1C=C[C@@H]([SiH3])C=C1 | 0.0 |
| NC(=O)[C@H]1C=C[C@H]([SiH3])C=C1 | 2.6 |